Molecules in contact, calculated (isolated molecules, best geometry found, against the relaxed molecules far apart, machine-learned potential, ±0.1 kcal/mol)

pair        binding energy (kcal/mol)
OO with FF  1.5

6
OO and FF, binding energy 1.5 kcal/mol
O 0.86 0.99 -0.20
O -0.40 1.17 -0.89
H 0.77 1.65 0.49
H -0.82 0.33 -0.69
F -0.56 -2.67 0.75
F 0.15 -1.46 0.54